Enthalpies of homolysis (calculated, isolated molecules, 298.15 K, from a machine-learned potential, ±0.02 eV)

CON1CCC(C#N)CC1=O:

{"bond": "C-O", "radicals_formed": "[CH3] + N#CC1CCN([O])C(=O)C1", "enthalpy_of_homolysis_ev": 2.613}
{"bond": "N-O", "radicals_formed": "C[O] + N#CC1CC[N]C(=O)C1", "enthalpy_of_homolysis_ev": 2.639}
{"bond": "C-C", "radicals_formed": "CON1CC[CH]CC1=O + [C]#N", "enthalpy_of_homolysis_ev": 5.118}
{"bond": "C-H", "radicals_formed": "[CH2]ON1CCC(C#N)CC1=O + [H]", "enthalpy_of_homolysis_ev": 4.308}
{"bond": "C-H", "radicals_formed": "CON1[CH]CC(C#N)CC1=O + [H]", "enthalpy_of_homolysis_ev": 4.006}
{"bond": "C-H", "radicals_formed": "CON1C[CH]C(C#N)CC1=O + [H]", "enthalpy_of_homolysis_ev": 4.388}
{"bond": "C-H", "radicals_formed": "CON1CC[C](C#N)CC1=O + [H]", "enthalpy_of_homolysis_ev": 3.937}
{"bond": "C-H", "radicals_formed": "CON1CCC(C#N)[CH]C1=O + [H]", "enthalpy_of_homolysis_ev": 4.169}

CON1CCC(C(=O)O)CC1=O:

{"bond": "C-O", "radicals_formed": "[CH3] + [O]N1CCC(C(=O)O)CC1=O", "enthalpy_of_homolysis_ev": 2.582}
{"bond": "N-O", "radicals_formed": "C[O] + O=C1CC(C(=O)O)CC[N]1", "enthalpy_of_homolysis_ev": 2.617}
{"bond": "C-C", "radicals_formed": "CON1CC[CH]CC1=O + O=[C]O", "enthalpy_of_homolysis_ev": 3.942}
{"bond": "C-O", "radicals_formed": "CON1CCC([C]=O)CC1=O + [OH]", "enthalpy_of_homolysis_ev": 4.756}
{"bond": "C-H", "radicals_formed": "[CH2]ON1CCC(C(=O)O)CC1=O + [H]", "enthalpy_of_homolysis_ev": 4.314}
{"bond": "C-H", "radicals_formed": "CON1[CH]CC(C(=O)O)CC1=O + [H]", "enthalpy_of_homolysis_ev": 4.009}
{"bond": "C-H", "radicals_formed": "CON1C[CH]C(C(=O)O)CC1=O + [H]", "enthalpy_of_homolysis_ev": 4.377}
{"bond": "C-H", "radicals_formed": "CON1CC[C](C(=O)O)CC1=O + [H]", "enthalpy_of_homolysis_ev": 3.947}
{"bond": "O-H", "radicals_formed": "CON1CCC(C([O])=O)CC1=O + [H]", "enthalpy_of_homolysis_ev": 4.793}
{"bond": "C-H", "radicals_formed": "CON1CCC(C(=O)O)[CH]C1=O + [H]", "enthalpy_of_homolysis_ev": 4.120}

CON1CCC(C(C)(C)C)CC1=O:

{"bond": "C-O", "radicals_formed": "[CH3] + CC(C)(C)C1CCN([O])C(=O)C1", "enthalpy_of_homolysis_ev": 2.551}
{"bond": "N-O", "radicals_formed": "C[O] + CC(C)(C)C1CC[N]C(=O)C1", "enthalpy_of_homolysis_ev": 2.603}
{"bond": "C-C", "radicals_formed": "CON1CC[CH]CC1=O + C[C](C)C", "enthalpy_of_homolysis_ev": 3.647}
{"bond": "C-C", "radicals_formed": "CON1CCC([C](C)C)CC1=O + [CH3]", "enthalpy_of_homolysis_ev": 3.731}
{"bond": "C-H", "radicals_formed": "[CH2]ON1CCC(C(C)(C)C)CC1=O + [H]", "enthalpy_of_homolysis_ev": 4.299}
{"bond": "C-H", "radicals_formed": "CON1[CH]CC(C(C)(C)C)CC1=O + [H]", "enthalpy_of_homolysis_ev": 4.009}
{"bond": "C-H", "radicals_formed": "CON1C[CH]C(C(C)(C)C)CC1=O + [H]", "enthalpy_of_homolysis_ev": 4.318}
{"bond": "C-H", "radicals_formed": "CON1CC[C](C(C)(C)C)CC1=O + [H]", "enthalpy_of_homolysis_ev": 4.221}
{"bond": "C-H", "radicals_formed": "[CH2]C(C)(C)C1CCN(OC)C(=O)C1 + [H]", "enthalpy_of_homolysis_ev": 4.406}
{"bond": "C-H", "radicals_formed": "CON1CCC(C(C)(C)C)[CH]C1=O + [H]", "enthalpy_of_homolysis_ev": 4.135}

CON1CCC(C(F)(F)F)CC1=O:

{"bond": "C-O", "radicals_formed": "[CH3] + [O]N1CCC(C(F)(F)F)CC1=O", "enthalpy_of_homolysis_ev": 2.596}
{"bond": "N-O", "radicals_formed": "C[O] + O=C1CC(C(F)(F)F)CC[N]1", "enthalpy_of_homolysis_ev": 2.632}
{"bond": "C-C", "radicals_formed": "CON1CC[CH]CC1=O + F[C](F)F", "enthalpy_of_homolysis_ev": 4.313}
{"bond": "C-F", "radicals_formed": "CON1CCC([C](F)F)CC1=O + [F]", "enthalpy_of_homolysis_ev": 5.533}
{"bond": "C-H", "radicals_formed": "[CH2]ON1CCC(C(F)(F)F)CC1=O + [H]", "enthalpy_of_homolysis_ev": 4.292}
{"bond": "C-H", "radicals_formed": "CON1[CH]CC(C(F)(F)F)CC1=O + [H]", "enthalpy_of_homolysis_ev": 4.014}
{"bond": "C-H", "radicals_formed": "CON1C[CH]C(C(F)(F)F)CC1=O + [H]", "enthalpy_of_homolysis_ev": 4.378}
{"bond": "C-H", "radicals_formed": "CON1CC[C](C(F)(F)F)CC1=O + [H]", "enthalpy_of_homolysis_ev": 4.334}
{"bond": "C-H", "radicals_formed": "CON1CCC(C(F)(F)F)[CH]C1=O + [H]", "enthalpy_of_homolysis_ev": 4.148}

CON1CCC(C(N)=O)CC1=O:

{"bond": "C-O", "radicals_formed": "[CH3] + NC(=O)C1CCN([O])C(=O)C1", "enthalpy_of_homolysis_ev": 2.596}
{"bond": "N-O", "radicals_formed": "C[O] + NC(=O)C1CC[N]C(=O)C1", "enthalpy_of_homolysis_ev": 2.597}
{"bond": "C-C", "radicals_formed": "CON1CC[CH]CC1=O + N[C]=O", "enthalpy_of_homolysis_ev": 3.750}
{"bond": "C-N", "radicals_formed": "CON1CCC([C]=O)CC1=O + [NH2]", "enthalpy_of_homolysis_ev": 4.337}
{"bond": "C-H", "radicals_formed": "[CH2]ON1CCC(C(N)=O)CC1=O + [H]", "enthalpy_of_homolysis_ev": 4.288}
{"bond": "C-H", "radicals_formed": "CON1[CH]CC(C(N)=O)CC1=O + [H]", "enthalpy_of_homolysis_ev": 4.018}
{"bond": "C-H", "radicals_formed": "CON1C[CH]C(C(N)=O)CC1=O + [H]", "enthalpy_of_homolysis_ev": 4.406}
{"bond": "C-H", "radicals_formed": "CON1CC[C](C(N)=O)CC1=O + [H]", "enthalpy_of_homolysis_ev": 4.036}
{"bond": "N-H", "radicals_formed": "CON1CCC(C([NH])=O)CC1=O + [H]", "enthalpy_of_homolysis_ev": 4.893}
{"bond": "C-H", "radicals_formed": "CON1CCC(C(N)=O)[CH]C1=O + [H]", "enthalpy_of_homolysis_ev": 4.092}

CON1CCC(C2CC2)CC1=O:

{"bond": "C-O", "radicals_formed": "[CH3] + [O]N1CCC(C2CC2)CC1=O", "enthalpy_of_homolysis_ev": 2.557}
{"bond": "N-O", "radicals_formed": "C[O] + O=C1CC(C2CC2)CC[N]1", "enthalpy_of_homolysis_ev": 2.602}
{"bond": "C-C", "radicals_formed": "CON1CC[CH]CC1=O + [CH]1CC1", "enthalpy_of_homolysis_ev": 4.277}
{"bond": "C-H", "radicals_formed": "[CH2]ON1CCC(C2CC2)CC1=O + [H]", "enthalpy_of_homolysis_ev": 4.298}
{"bond": "C-H", "radicals_formed": "CON1[CH]CC(C2CC2)CC1=O + [H]", "enthalpy_of_homolysis_ev": 4.003}
{"bond": "C-H", "radicals_formed": "CON1C[CH]C(C2CC2)CC1=O + [H]", "enthalpy_of_homolysis_ev": 4.351}
{"bond": "C-H", "radicals_formed": "CON1CC[C](C2CC2)CC1=O + [H]", "enthalpy_of_homolysis_ev": 4.180}
{"bond": "C-H", "radicals_formed": "CON1CCC([C]2CC2)CC1=O + [H]", "enthalpy_of_homolysis_ev": 4.637}
{"bond": "C-H", "radicals_formed": "CON1CCC(C2[CH]C2)CC1=O + [H]", "enthalpy_of_homolysis_ev": 4.727}
{"bond": "C-H", "radicals_formed": "CON1CCC(C2CC2)[CH]C1=O + [H]", "enthalpy_of_homolysis_ev": 4.097}